Vibrations, computed (isolated molecules, harmonic)

O=CC[C@H](O)[C@@H](O)Oc1ccccc1, C10H12O4

Harmonic vibrations (cm^-1): 36, 55, 62, 91, 122, 168, 179, 225, 260, 279, 310, 379, 419, 433, 474, 517, 520, 580, 608, 624, 655, 703, 762, 767, 794, 837, 839, 904, 910, 948, 979, 984, 997, 1016, 1045, 1071, 1099, 1108, 1117, 1166, 1170, 1198, 1224, 1242, 1269, 1313, 1328, 1346, 1361, 1386, 1401, 1422, 1438, 1454, 1477, 1494, 1534, 1638, 1652, 1769, 2958, 3030, 3052, 3056, 3076, 3184, 3191, 3205, 3212, 3227, 3767, 3792
Zero-point energy: 550 kJ/mol
Entropy at 298.15 K (vibrations below 60 cm^-1 counted as 60): 478.1 J/(mol K)
Rotational constants (GHz): 2.191, 0.288, 0.274

OCCc1nnc(CCCc2cn[nH]n2)c(F)n1, C10H13FN6O

Harmonic vibrations (cm^-1): 34, 37, 50, 60, 86, 111, 134, 166, 201, 210, 238, 269, 284, 305, 328, 355, 385, 438, 454, 486, 523, 573, 580, 645, 657, 702, 725, 742, 760, 796, 808, 862, 863, 878, 881, 951, 969, 992, 1030, 1040, 1043, 1058, 1073, 1096, 1113, 1143, 1162, 1178, 1208, 1213, 1238, 1261, 1272, 1290, 1321, 1336, 1341, 1366, 1378, 1386, 1393, 1428, 1438, 1440, 1457, 1481, 1483, 1490, 1492, 1530, 1537, 1562, 1587, 1634, 3044, 3046, 3049, 3053, 3061, 3094, 3100, 3108, 3111, 3129, 3271, 3472, 3826
Zero-point energy: 642 kJ/mol
Entropy at 298.15 K (vibrations below 60 cm^-1 counted as 60): 533.3 J/(mol K)
Rotational constants (GHz): 0.622, 0.419, 0.322

CC(=O)O[C@H]1CCC[C@@H]1Cl, C7H11ClO2

Harmonic vibrations (cm^-1): 43, 54, 76, 92, 117, 206, 242, 286, 344, 375, 473, 607, 632, 669, 743, 748, 810, 861, 907, 922, 940, 957, 996, 1048, 1064, 1073, 1092, 1098, 1174, 1227, 1247, 1270, 1278, 1285, 1312, 1327, 1355, 1365, 1386, 1413, 1480, 1483, 1484, 1488, 1514, 1801, 3060, 3067, 3076, 3086, 3116, 3130, 3133, 3141, 3142, 3150, 3184
Zero-point energy: 458 kJ/mol
Entropy at 298.15 K (vibrations below 60 cm^-1 counted as 60): 430.2 J/(mol K)
Rotational constants (GHz): 1.904, 0.768, 0.638

C#C[C@](O)(COc1cc(/C=C/Br)c2ccccc2n1)c1ncco1, C18H13BrN2O3

Harmonic vibrations (cm^-1): 16, 28, 34, 56, 62, 76, 96, 108, 113, 126, 146, 171, 181, 236, 242, 249, 281, 298, 314, 336, 360, 394, 420, 437, 464, 472, 486, 538, 544, 576, 596, 617, 619, 628, 649, 657, 674, 680, 701, 749, 759, 770, 776, 787, 818, 820, 870, 878, 882, 894, 910, 929, 962, 967, 972, 992, 1001, 1043, 1062, 1087, 1096, 1102, 1119, 1140, 1152, 1168, 1177, 1179, 1212, 1219, 1258, 1284, 1288, 1306, 1321, 1363, 1372, 1386, 1403, 1435, 1447, 1452, 1481, 1505, 1554, 1563, 1616, 1620, 1644, 1653, 1663, 2183, 3094, 3165, 3181, 3186, 3194, 3204, 3210, 3211, 3217, 3278, 3309, 3464, 3724
Zero-point energy: 714 kJ/mol
Entropy at 298.15 K (vibrations below 60 cm^-1 counted as 60): 637.6 J/(mol K)
Rotational constants (GHz): 0.306, 0.105, 0.086